## Computed conformers (gas phase, atoms numbered as in the SMILES, hydrogens last, ±0.4 kJ/mol)

### N#C[C@@](Cl)(c1cc(O)c(Br)cc1C=O)[C@H]1C[C@@H](Cl)C[C@@H](C(N)=O)C1

{"conformer": "1", "shape": "C2-C3-C5-C6 4°; C6-C7-O8-H26 180°; C11-C12-C13-O14 14°; C2-C3-C15-C16 -67°; C19-C20-C21-N22 -123°; C3 on C15 equatorial; Cl18 on C17 equatorial; C21 on C20 equatorial", "energy_above_the_lowest_kj_per_mol": 0.0}
{"conformer": "2", "shape": "C2-C3-C5-C6 -131°; C6-C7-O8-H26 179°; C11-C12-C13-O14 -165°; C2-C3-C15-C16 50°; C19-C20-C21-N22 -96°; C3 on C15 equatorial; Cl18 on C17 equatorial; C21 on C20 equatorial", "energy_above_the_lowest_kj_per_mol": 2.2}
{"conformer": "3", "shape": "C2-C3-C5-C6 4°; C6-C7-O8-H26 180°; C11-C12-C13-O14 13°; C2-C3-C15-C16 -68°; C19-C20-C21-N22 60°; C3 on C15 equatorial; Cl18 on C17 equatorial; C21 on C20 equatorial", "energy_above_the_lowest_kj_per_mol": 4.3}
{"conformer": "4", "shape": "C2-C3-C5-C6 139°; C6-C7-O8-H26 -179°; C11-C12-C13-O14 -11°; C2-C3-C15-C16 -61°; C19-C20-C21-N22 -123°; C3 on C15 equatorial; Cl18 on C17 equatorial; C21 on C20 equatorial", "energy_above_the_lowest_kj_per_mol": 9.6}
{"conformer": "5", "shape": "C2-C3-C5-C6 113°; C6-C7-O8-H26 -180°; C11-C12-C13-O14 15°; C2-C3-C15-C16 48°; C19-C20-C21-N22 -109°; C3 on C15 equatorial; Cl18 on C17 equatorial; C21 on C20 equatorial", "energy_above_the_lowest_kj_per_mol": 12.2}

### N#C[C@@H](Cl)[C@@]1(O)S[C@@](S)(Br)[C@@]1(F)Oc1nsc(F)n1

{"conformer": "1", "shape": "C2-C3-C5-O6 -63°; C3-C5-O6-H21 -95°; S7-C8-S9-H22 -49°; C8-C11-O13-C14 -177°; C11-O13-C14-N15 -4°; hydrogen bond O6-H···N15 2.07 Å", "energy_above_the_lowest_kj_per_mol": 0.0}
{"conformer": "2", "shape": "C2-C3-C5-O6 -69°; C3-C5-O6-H21 -43°; S7-C8-S9-H22 -52°; C8-C11-O13-C14 -63°; C11-O13-C14-N15 -10°", "energy_above_the_lowest_kj_per_mol": 6.0}
{"conformer": "3", "shape": "C2-C3-C5-O6 -69°; C3-C5-O6-H21 -43°; S7-C8-S9-H22 -179°; C8-C11-O13-C14 -69°; C11-O13-C14-N15 -172°", "energy_above_the_lowest_kj_per_mol": 7.1}
{"conformer": "4", "shape": "C2-C3-C5-O6 -63°; C3-C5-O6-H21 -94°; S7-C8-S9-H22 166°; C8-C11-O13-C14 -172°; C11-O13-C14-N15 168°; hydrogen bond O6-H···N19 2.08 Å", "energy_above_the_lowest_kj_per_mol": 9.4}
{"conformer": "5", "shape": "C2-C3-C5-O6 61°; C3-C5-O6-H21 -167°; S7-C8-S9-H22 -177°; C8-C11-O13-C14 -67°; C11-O13-C14-N15 -179°", "energy_above_the_lowest_kj_per_mol": 12.0}

### N#C[C@@H](Cl)[C@@]1(O)S[C@](S)(Br)[C@@]1(F)Oc1nsc(F)n1

{"conformer": "1", "shape": "C2-C3-C5-O6 -64°; C3-C5-O6-H21 -162°; S7-C8-S9-H22 169°; C8-C11-O13-C14 -177°; C11-O13-C14-N15 5°", "energy_above_the_lowest_kj_per_mol": 0.0}
{"conformer": "2", "shape": "C2-C3-C5-O6 -64°; C3-C5-O6-H21 -94°; S7-C8-S9-H22 170°; C8-C11-O13-C14 -177°; C11-O13-C14-N15 -5°; hydrogen bond O6-H···N15 2.12 Å", "energy_above_the_lowest_kj_per_mol": 0.7}
{"conformer": "3", "shape": "C2-C3-C5-O6 -64°; C3-C5-O6-H21 -93°; S7-C8-S9-H22 171°; C8-C11-O13-C14 -173°; C11-O13-C14-N15 169°; hydrogen bond O6-H···N19 2.11 Å", "energy_above_the_lowest_kj_per_mol": 3.8}
{"conformer": "4", "shape": "C2-C3-C5-O6 62°; C3-C5-O6-H21 -164°; S7-C8-S9-H22 47°; C8-C11-O13-C14 -64°; C11-O13-C14-N15 -17°", "energy_above_the_lowest_kj_per_mol": 8.5}

### N#C[C@@H](Cl)[C@@]1(O)S[C@](S)(Br)[C@]1(F)Oc1nsc(F)n1

{"conformer": "1", "shape": "C2-C3-C5-O6 -179°; C3-C5-O6-H21 62°; S7-C8-S9-H22 50°; C8-C11-O13-C14 -174°; C11-O13-C14-N15 0°", "energy_above_the_lowest_kj_per_mol": 0.0}
{"conformer": "2", "shape": "C2-C3-C5-O6 -63°; C3-C5-O6-H21 -69°; S7-C8-S9-H22 -178°; C8-C11-O13-C14 68°; C11-O13-C14-N15 171°", "energy_above_the_lowest_kj_per_mol": 4.7}
{"conformer": "3", "shape": "C2-C3-C5-O6 -179°; C3-C5-O6-H21 61°; S7-C8-S9-H22 -166°; C8-C11-O13-C14 -174°; C11-O13-C14-N15 2°", "energy_above_the_lowest_kj_per_mol": 7.6}
{"conformer": "4", "shape": "C2-C3-C5-O6 -64°; C3-C5-O6-H21 67°; S7-C8-S9-H22 179°; C8-C11-O13-C14 63°; C11-O13-C14-N15 0°", "energy_above_the_lowest_kj_per_mol": 7.8}
{"conformer": "5", "shape": "C2-C3-C5-O6 -63°; C3-C5-O6-H21 -69°; S7-C8-S9-H22 -38°; C8-C11-O13-C14 60°; C11-O13-C14-N15 6°", "energy_above_the_lowest_kj_per_mol": 9.0}

### N#C[C@@H](Cl)[C@]1(O)S[C@@](S)(Br)[C@@]1(F)Oc1nsc(F)n1

{"conformer": "1", "shape": "C2-C3-C5-O6 -56°; C3-C5-O6-H21 171°; S7-C8-S9-H22 -176°; C8-C11-O13-C14 -65°; C11-O13-C14-N15 180°", "energy_above_the_lowest_kj_per_mol": 0.0}
{"conformer": "2", "shape": "C2-C3-C5-O6 -56°; C3-C5-O6-H21 -61°; S7-C8-S9-H22 -179°; C8-C11-O13-C14 -63°; C11-O13-C14-N15 -1°", "energy_above_the_lowest_kj_per_mol": 2.0}
{"conformer": "3", "shape": "C2-C3-C5-O6 -61°; C3-C5-O6-H21 82°; S7-C8-S9-H22 169°; C8-C11-O13-C14 176°; C11-O13-C14-N15 98°; hydrogen bond O6-H···N19 1.90 Å", "energy_above_the_lowest_kj_per_mol": 4.1}
{"conformer": "4", "shape": "C2-C3-C5-O6 -56°; C3-C5-O6-H21 -60°; S7-C8-S9-H22 180°; C8-C11-O13-C14 -67°; C11-O13-C14-N15 -172°", "energy_above_the_lowest_kj_per_mol": 5.7}

### N#C[C@@H](Cl)[C@@H]1CS[C@@H](/C=N\O)C1

{"conformer": "1", "shape": "C2-C3-C5-C6 174°; S7-C8-C9-N10 -145°; C9-N10-O11-H19 178°", "energy_above_the_lowest_kj_per_mol": 0.0}
{"conformer": "2", "shape": "C2-C3-C5-C6 64°; S7-C8-C9-N10 -163°; C9-N10-O11-H19 178°", "energy_above_the_lowest_kj_per_mol": 2.7}
{"conformer": "3", "shape": "C2-C3-C5-C6 178°; S7-C8-C9-N10 -164°; C9-N10-O11-H19 179°", "energy_above_the_lowest_kj_per_mol": 2.8}
{"conformer": "4", "shape": "C2-C3-C5-C6 -59°; S7-C8-C9-N10 -164°; C9-N10-O11-H19 177°", "energy_above_the_lowest_kj_per_mol": 3.5}
{"conformer": "5", "shape": "C2-C3-C5-C6 64°; S7-C8-C9-N10 -116°; C9-N10-O11-H19 179°", "energy_above_the_lowest_kj_per_mol": 4.4}